Enthalpies of isomers (calculated, isolated molecules, 298.15 K):

**C11H17N5O3S2Si (±0.9 kcal/mol)**

| isomer | relative enthalpy (kcal/mol) |
| --- | --- |
| C[Si](C)(CCSc1nnno1)c1cncc(N)c1S(C)(=O)=O | 0.0 |
| C[Si](C)(C)CSc1ccncc1S(=O)(=O)COc1nn[nH]n1 | 0.3 |
| C[C@@H](C[Si](C)(C)C)[C@@H](Sc1cnns1)C(=O)Oc1nnon1 | 28.3 |

**C14H19NO (±0.3 kcal/mol)**

| isomer | relative enthalpy (kcal/mol) |
| --- | --- |
| CC(=O)[C@@H]1CCC[C@@H](Cc2ccccn2)C1 | 0.0 |
| CC(=O)[C@@H]1CCC[C@H](Cc2ccccn2)C1 | 0.1 |

**C18H27BrN2O3 (±1 kcal/mol)**

| isomer | relative enthalpy (kcal/mol) |
| --- | --- |
| CCO[C@@H]1C[C@@H](COc2ccccc2)[C@H](CN)[C@H](C(C)=O)N[C@H]1Br | 0.0 |
| O=C(O[C@@]1(Br)CN[C@@H]2COCC[C@H]21)[C@@]12CCCC[C@]13C[C@@H]3CCN2 | 5.4 |

**C14H18 (±0.2 kcal/mol)**

| isomer | relative enthalpy (kcal/mol) |
| --- | --- |
| Cc1ccc([C@@H]2CCC=C[C@H]2C)cc1 | 0.0 |
| Cc1ccc([C@@H]2CCC=C[C@@H]2C)cc1 | 1.5 |